Calculated isomers (gas phase, 298.15 K, from a machine-learned potential, ±0.3 kcal/mol):

C13H23BrCl2O2SSi

isomer: relative enthalpy (kcal/mol)
- CS[C@@]12C[C@H](CO)[C@@H](Br)C[C@@]1([Si](C)(CCl)CCl)CCO2: 9.8
- CS[C@@]12C[C@@H](CO)[C@H](Br)C[C@]1([Si](C)(CCl)CCl)CCO2: 0.0
- CS[C@@]12C[C@H](CO)[C@@H](Br)C[C@]1([Si](C)(CCl)CCl)CCO2: 4.2
- CS[C@@]12C[C@@H](CO)[C@@H](Br)C[C@]1([Si](C)(CCl)CCl)CCO2: 2.3

C12H14O3

- C=C(CO/C=C\CC(C)=O)c1ccco1: 0.0
- C=C(CO/C=C/CC(C)=O)c1ccco1: 1.7